**Calculated reaction enthalpies from bond strengths (gas phase, 298.15 K, bond dissociation enthalpies in kJ/mol, machine-learned potential, ±2 kJ/mol)**

COC(=O)c1ncc(C(N)=O)cn1 + N -> NC(=O)c1cnc(N)nc1 + COC=O: ΔH -32.9 kJ/mol
  broken: C-C in COC(=O)c1ncc(C(N)=O)cn1 408.4, N-H in N 448.6
  formed: C-N in NC(=O)c1cnc(N)nc1 474.0, C-H in COC=O 415.9

COC(=O)c1ncc(C2CC2)cn1 + C -> CC + O=C(O)c1ncc(C2CC2)cn1: ΔH -39.9 kJ/mol
  broken: C-O in COC(=O)c1ncc(C2CC2)cn1 358.6, C-H in C 438.0
  formed: C-C in CC 376.5, O-H in O=C(O)c1ncc(C2CC2)cn1 460.0

COC(=O)c1ncc(C=O)cn1 + N -> COC(=O)c1ncc(N)cn1 + C=O: ΔH 43.9 kJ/mol
  broken: C-C in COC(=O)c1ncc(C=O)cn1 409.9, N-H in N 448.6
  formed: C-N in COC(=O)c1ncc(N)cn1 446.1, C-H in C=O 368.5

COC(=O)c1ncc(Cc2ccccc2)cn1 + S -> CS + O=C(O)c1ncc(Cc2ccccc2)cn1: ΔH -32.5 kJ/mol
  broken: C-O in COC(=O)c1ncc(Cc2ccccc2)cn1 359.0, S-H in S 380.5
  formed: C-S in CS 311.1, O-H in O=C(O)c1ncc(Cc2ccccc2)cn1 460.9

COC(=O)c1ncc(Cl)cn1 + Cl -> Clc1cnc(Cl)nc1 + COC=O: ΔH 34.8 kJ/mol
  broken: C-C in COC(=O)c1ncc(Cl)cn1 411.2, Cl-H in Cl 431.1
  formed: C-Cl in Clc1cnc(Cl)nc1 391.6, C-H in COC=O 415.9

COC(=O)c1ncc(N)cn1 + C -> COC + Nc1cnc(C=O)nc1: ΔH 117.0 kJ/mol
  broken: O-C in COC(=O)c1ncc(N)cn1 415.5, C-H in C 438.0
  formed: O-C in COC 349.5, C-H in Nc1cnc(C=O)nc1 387.0

COC(=O)c1ncc(NC(C)=O)cn1 + S -> CC(=O)S + COC(=O)c1ncc(N)cn1: ΔH 31.8 kJ/mol
  broken: C-N in COC(=O)c1ncc(NC(C)=O)cn1 351.1, S-H in S 380.5
  formed: C-S in CC(=O)S 310.1, N-H in COC(=O)c1ncc(N)cn1 389.7

COC(=O)c1ncc([N+](=O)[O-])cn1 + F -> CF + O=C(O)c1ncc([N+](=O)[O-])cn1: ΔH 13.9 kJ/mol
  broken: C-O in COC(=O)c1ncc([N+](=O)[O-])cn1 366.6, F-H in F 570.3
  formed: C-F in CF 461.5, O-H in O=C(O)c1ncc([N+](=O)[O-])cn1 461.5